## Bond dissociation enthalpies (calculated, gas phase, 298.15 K, ±0.6 kcal/mol)

### COc1cc2ccc(Br)cc2o1

bond: radicals formed; bond dissociation enthalpy (kcal/mol)
C-O: methyl radical ([CH3]) + [O]c1cc2ccc(Br)cc2o1; 46.7
C-O: methoxy radical (C[O]) + Brc1ccc2c[c]oc2c1; 111.0
C-Br: COc1cc2cc[c]cc2o1 + bromine atom ([Br]); 82.2
C-H: [CH2]Oc1cc2ccc(Br)cc2o1 + hydrogen atom ([H]); 99.6
C-H: COc1[c]c2ccc(Br)cc2o1 + hydrogen atom ([H]); 121.2
C-H: COc1cc2[c]cc(Br)cc2o1 + hydrogen atom ([H]); 113.6
C-H: COc1cc2c[c]c(Br)cc2o1 + hydrogen atom ([H]); 114.3
C-H: COc1cc2ccc(Br)[c]c2o1 + hydrogen atom ([H]); 116.3

### COc1cc2ccc(C#N)cc2o1

C-O: methyl radical ([CH3]) + N#Cc1ccc2cc([O])oc2c1; 48.8
C-O: methoxy radical (C[O]) + N#Cc1ccc2c[c]oc2c1; 111.7
C-C: COc1cc2cc[c]cc2o1 + [C]#N; 135.0
C-H: [CH2]Oc1cc2ccc(C#N)cc2o1 + hydrogen atom ([H]); 99.9
C-H: COc1[c]c2ccc(C#N)cc2o1 + hydrogen atom ([H]); 121.4
C-H: COc1cc2[c]cc(C#N)cc2o1 + hydrogen atom ([H]); 114.1
C-H: COc1cc2c[c]c(C#N)cc2o1 + hydrogen atom ([H]); 114.8
C-H: COc1cc2ccc(C#N)[c]c2o1 + hydrogen atom ([H]); 116.9

### COc1cc2ccc(C(C)(C)C)cc2o1

C-O: methyl radical ([CH3]) + CC(C)(C)c1ccc2cc([O])oc2c1; 45.4
C-O: methoxy radical (C[O]) + CC(C)(C)c1ccc2c[c]oc2c1; 110.3
C-C: COc1cc2cc[c]cc2o1 + tert-butyl radical (C[C](C)C); 98.6
C-C: COc1cc2ccc([C](C)C)cc2o1 + methyl radical ([CH3]); 75.4
C-H: [CH2]Oc1cc2ccc(C(C)(C)C)cc2o1 + hydrogen atom ([H]); 99.3
C-H: COc1[c]c2ccc(C(C)(C)C)cc2o1 + hydrogen atom ([H]); 120.9
C-H: COc1cc2[c]cc(C(C)(C)C)cc2o1 + hydrogen atom ([H]); 113.1
C-H: COc1cc2c[c]c(C(C)(C)C)cc2o1 + hydrogen atom ([H]); 111.7
C-H: [CH2]C(C)(C)c1ccc2cc(OC)oc2c1 + hydrogen atom ([H]); 102.0
C-H: COc1cc2ccc(C(C)(C)C)[c]c2o1 + hydrogen atom ([H]); 113.7

### COc1cc2ccc(C(C)=O)cc2o1

C-O: methyl radical ([CH3]) + CC(=O)c1ccc2cc([O])oc2c1; 47.6
C-O: methoxy radical (C[O]) + CC(=O)c1ccc2c[c]oc2c1; 111.2
C-C: COc1cc2cc[c]cc2o1 + acetyl radical (C[C]=O); 99.4
C-C: COc1cc2ccc([C]=O)cc2o1 + methyl radical ([CH3]); 84.7
C-H: [CH2]Oc1cc2ccc(C(C)=O)cc2o1 + hydrogen atom ([H]); 99.7
C-H: COc1[c]c2ccc(C(C)=O)cc2o1 + hydrogen atom ([H]); 121.1
C-H: COc1cc2[c]cc(C(C)=O)cc2o1 + hydrogen atom ([H]); 113.5
C-H: COc1cc2c[c]c(C(C)=O)cc2o1 + hydrogen atom ([H]); 112.2
C-H: [CH2]C(=O)c1ccc2cc(OC)oc2c1 + hydrogen atom ([H]); 96.8
C-H: COc1cc2ccc(C(C)=O)[c]c2o1 + hydrogen atom ([H]); 114.3

### COc1cc2ccc(C(F)(F)F)cc2o1

C-O: methyl radical ([CH3]) + [O]c1cc2ccc(C(F)(F)F)cc2o1; 48.7
C-O: methoxy radical (C[O]) + FC(F)(F)c1ccc2c[c]oc2c1; 111.4
C-C: COc1cc2cc[c]cc2o1 + F[C](F)F; 111.6
C-F: COc1cc2ccc([C](F)F)cc2o1 + fluorine atom ([F]); 119.5
C-H: [CH2]Oc1cc2ccc(C(F)(F)F)cc2o1 + hydrogen atom ([H]); 99.8
C-H: COc1[c]c2ccc(C(F)(F)F)cc2o1 + hydrogen atom ([H]); 121.3
C-H: COc1cc2[c]cc(C(F)(F)F)cc2o1 + hydrogen atom ([H]); 114.0
C-H: COc1cc2c[c]c(C(F)(F)F)cc2o1 + hydrogen atom ([H]); 114.4
C-H: COc1cc2ccc(C(F)(F)F)[c]c2o1 + hydrogen atom ([H]); 116.6

### COc1cc2ccc(C3CC3)cc2o1

C-O: methyl radical ([CH3]) + [O]c1cc2ccc(C3CC3)cc2o1; 44.7
C-O: methoxy radical (C[O]) + [c]1cc2ccc(C3CC3)cc2o1; 110.4
C-C: COc1cc2cc[c]cc2o1 + [CH]1CC1; 112.6
C-H: [CH2]Oc1cc2ccc(C3CC3)cc2o1 + hydrogen atom ([H]); 99.3
C-H: COc1[c]c2ccc(C3CC3)cc2o1 + hydrogen atom ([H]); 120.9
C-H: COc1cc2[c]cc(C3CC3)cc2o1 + hydrogen atom ([H]); 113.3
C-H: COc1cc2c[c]c(C3CC3)cc2o1 + hydrogen atom ([H]); 112.5
C-H: COc1cc2ccc([C]3CC3)cc2o1 + hydrogen atom ([H]); 96.7
C-H: COc1cc2ccc(C3[CH]C3)cc2o1 + hydrogen atom ([H]); 108.0
C-H: COc1cc2ccc(C3CC3)[c]c2o1 + hydrogen atom ([H]); 114.6

### COc1cc2ccc(C=O)cc2o1

C-O: methyl radical ([CH3]) + [O]c1cc2ccc(C=O)cc2o1; 48.3
C-O: methoxy radical (C[O]) + O=Cc1ccc2c[c]oc2c1; 111.5
C-C: COc1cc2cc[c]cc2o1 + formyl radical ([CH]=O); 100.9
C-H: [CH2]Oc1cc2ccc(C=O)cc2o1 + hydrogen atom ([H]); 99.8
C-H: COc1[c]c2ccc(C=O)cc2o1 + hydrogen atom ([H]); 121.2
C-H: COc1cc2[c]cc(C=O)cc2o1 + hydrogen atom ([H]); 113.8
C-H: COc1cc2c[c]c(C=O)cc2o1 + hydrogen atom ([H]); 113.7
C-H: COc1cc2ccc([C]=O)cc2o1 + hydrogen atom ([H]); 91.0
C-H: COc1cc2ccc(C=O)[c]c2o1 + hydrogen atom ([H]); 116.0

### COc1cc2ccc(CN)cc2o1

C-O: methyl radical ([CH3]) + NCc1ccc2cc([O])oc2c1; 45.5
C-O: methoxy radical (C[O]) + NCc1ccc2c[c]oc2c1; 110.3
C-C: COc1cc2cc[c]cc2o1 + [CH2]N; 95.5
C-N: [CH2]c1ccc2cc(OC)oc2c1 + amino radical ([NH2]); 72.3
C-H: [CH2]Oc1cc2ccc(CN)cc2o1 + hydrogen atom ([H]); 99.3
C-H: COc1[c]c2ccc(CN)cc2o1 + hydrogen atom ([H]); 121.0
C-H: COc1cc2[c]cc(CN)cc2o1 + hydrogen atom ([H]); 113.2
C-H: COc1cc2c[c]c(CN)cc2o1 + hydrogen atom ([H]); 112.9
C-H: COc1cc2ccc([CH]N)cc2o1 + hydrogen atom ([H]); 80.7
N-H: COc1cc2ccc(C[NH])cc2o1 + hydrogen atom ([H]); 100.3
C-H: COc1cc2ccc(CN)[c]c2o1 + hydrogen atom ([H]); 114.9